Bond lengths and angles, computed (gas phase, atoms numbered as in the SMILES, hydrogens last)

**CS[C@@H]1C[C@@H](C2CC2)CCC1=O**

| bond | length (Å) |
| --- | --- |
| C1-S2 | 1.802 |
| S2-C3 | 1.820 |
| C3-C4 | 1.528 |
| C4-C5 | 1.527 |
| C5-C6 | 1.505 |
| C6-C7 | 1.500 |
| C7-C8 | 1.506 |
| C5-C9 | 1.526 |
| C9-C10 | 1.529 |
| C10-C11 | 1.511 |
| C11=O12 | 1.214 |
| C11-C3 | 1.516 |
| C8-C6 | 1.501 |
| C1-H13 | 1.087 |
| C1-H14 | 1.087 |
| C1-H15 | 1.088 |
| C3-H16 | 1.090 |
| C4-H17 | 1.091 |
| C4-H18 | 1.095 |
| C5-H19 | 1.096 |
| C6-H20 | 1.084 |
| C7-H21 | 1.079 |
| C7-H22 | 1.081 |
| C8-H23 | 1.079 |
| C8-H24 | 1.081 |
| C9-H25 | 1.095 |
| C9-H26 | 1.091 |
| C10-H27 | 1.093 |
| C10-H28 | 1.088 |

| angle | value (degrees) |
| --- | --- |
| C1-S2-C3 | 99.4 |
| S2-C3-C4 | 109.5 |
| S2-C3-C11 | 107.9 |
| C4-C3-C11 | 112.3 |
| C3-C4-C5 | 113.1 |
| C4-C5-C6 | 110.7 |
| C4-C5-C9 | 109.6 |
| C6-C5-C9 | 111.5 |
| C5-C6-C7 | 119.4 |
| C5-C6-C8 | 119.4 |
| C7-C6-C8 | 60.3 |
| C6-C7-C8 | 59.9 |
| C7-C8-C6 | 59.9 |
| C5-C9-C10 | 111.7 |

**CS[C@@H]1C[C@H](C2CC2)CCC1=O**

| bond | length (Å) |
| --- | --- |
| C1-S2 | 1.801 |
| S2-C3 | 1.798 |
| C3-C4 | 1.534 |
| C4-C5 | 1.527 |
| C5-C6 | 1.506 |
| C6-C7 | 1.501 |
| C7-C8 | 1.506 |
| C5-C9 | 1.525 |
| C9-C10 | 1.530 |
| C10-C11 | 1.513 |
| C11=O12 | 1.209 |
| C11-C3 | 1.525 |
| C8-C6 | 1.501 |
| C1-H13 | 1.089 |
| C1-H14 | 1.087 |
| C1-H15 | 1.086 |
| C3-H16 | 1.097 |
| C4-H17 | 1.091 |
| C4-H18 | 1.095 |
| C5-H19 | 1.098 |
| C6-H20 | 1.084 |
| C7-H21 | 1.081 |
| C7-H22 | 1.079 |
| C8-H23 | 1.081 |
| C8-H24 | 1.079 |
| C9-H25 | 1.094 |
| C9-H26 | 1.091 |
| C10-H27 | 1.088 |
| C10-H28 | 1.094 |

| angle | value (degrees) |
| --- | --- |
| C1-S2-C3 | 100.3 |
| S2-C3-C4 | 109.0 |
| S2-C3-C11 | 114.8 |
| C4-C3-C11 | 109.4 |
| C3-C4-C5 | 112.2 |
| C4-C5-C6 | 110.9 |
| C4-C5-C9 | 110.2 |
| C6-C5-C9 | 111.5 |
| C5-C6-C7 | 119.5 |
| C5-C6-C8 | 119.5 |
| C7-C6-C8 | 60.3 |
| C6-C7-C8 | 59.9 |
| C7-C8-C6 | 59.9 |
| C5-C9-C10 | 111.5 |